**Heats of reaction (calculated, isolated molecules, 298.15 K, ±0.7 kcal/mol)**

reaction	ΔH (kcal/mol)	Gibbs energy of reaction (kcal/mol)	log10 K
CC(=O)C1CCC(=O)C(C(=O)O)C1 + water (O) -> CC(=O)C1CCC(O)(O)C(C(=O)O)C1	-10.6	1.2	-0.9
CC(=O)C1CCC(=O)C(C(=O)O)C1 + methylamine (CN) -> CNC(=O)C1CC(C(C)=O)CCC1=O + water (O)	-9.6	-9.5	7.0
CC(=O)C1CCC(=O)C(C(=O)O)C1 -> CC(=O)C1CCC(=O)CC1 + carbon dioxide (O=C=O)	-6.9	-17.9	13.2
CC(=O)C1CCC(=O)C(C(=O)O)C1 + methanol (CO) -> COC(=O)C1CC(C(C)=O)CCC1=O + water (O)	-4.9	-3.9	2.9
c1ccc(Cc2cnc(C3CC3)cn2)cc1 + chlorine (ClCl) -> ClC1CC1c1cnc(Cc2ccccc2)cn1 + hydrogen chloride (Cl)	-28.1	-27.5	20.1
c1ccc(Cc2cnc(C3CC3)cn2)cc1 + hydrogen ([H][H]) -> CC(C)c1cnc(Cc2ccccc2)cn1	-35.8	-27.9	20.5
c1ccc(Cc2cnc(C3CC3)cn2)cc1 + methane (C) -> toluene (Cc1ccccc1) + Cc1cnc(C2CC2)cn1	2.3	-1.5	1.1
c1ccc(Cc2cnc(C3CC3)cn2)cc1 + chlorine (ClCl) -> Clc1ccc(Cc2cnc(C3CC3)cn2)cc1 + hydrogen chloride (Cl)	-29.6	-29.0	21.2
OB(O)C(=CC1CCC1)C1CC1 + hydrogen ([H][H]) -> CCCCC=C(B(O)O)C1CC1	-33.7	-26.6	19.5
OB(O)C(=CC1CCC1)C1CC1 + methane (C) -> C=C(B(O)O)C1CC1 + methylcyclobutane (CC1CCC1)	5.0	2.7	-2.0
OB(O)C(=CC1CCC1)C1CC1 + chlorine (ClCl) -> OB(O)C(=CC1(Cl)CCC1)C1CC1 + hydrogen chloride (Cl)	-31.5	-30.5	22.3
OB(O)C(=CC1CCC1)C1CC1 + hydrogen ([H][H]) -> OB(O)C(CC1CCC1)C1CC1	-23.5	-14.9	10.9
C#Cc1ccncc1C + methane (C) -> acetylene (C#C) + Cc1ccncc1C	7.2	7.2	-5.3
C#Cc1ccncc1C + chlorine (ClCl) -> C#Cc1ccncc1CCl + hydrogen chloride (Cl)	-25.9	-25.3	18.5
C#Cc1ccncc1C + chlorine (ClCl) -> C#Cc1c(C)cncc1Cl + hydrogen chloride (Cl)	-27.8	-27.2	20.0
C#Cc1ccncc1C + nitric acid (O[N+](=O)[O-]) -> C#Cc1c(C)cncc1[N+](=O)[O-] + water (O)	-24.0	-22.6	16.6
FC(F)C1=CCCC1 + bromine (BrBr) -> FC(F)C1(Br)CCCC1Br	-26.0	-13.9	10.2
FC(F)C1=CCCC1 + hydrogen bromide (Br) -> FC(F)C1CCCC1Br	-16.2	-4.9	3.6
FC(F)C1=CCCC1 + water (O) -> OC1CCCC1C(F)F	-9.5	2.3	-1.7
FC(F)C1=CCCC1 + hydrogen chloride (Cl) -> FC(F)C1CCCC1Cl	-14.4	-3.1	2.3
CSPCC(F)F + methane (C) -> CC(F)F + CPSC	0.9	-1.0	0.8
CSPCC(F)F + chlorine (ClCl) -> CSPC(Cl)C(F)F + hydrogen chloride (Cl)	-25.3	-24.4	17.9
CSPCC(F)F + methane (C) -> CCPSC + FCF	8.9	7.1	-5.2
CSPCC(F)F + chlorine (ClCl) -> FC(F)CPSCCl + hydrogen chloride (Cl)	-26.4	-25.4	18.6
Fc1ccccc1Cc1ccccc1 + chlorine (ClCl) -> Fc1ccccc1Cc1ccccc1Cl + hydrogen chloride (Cl)	-30.0	-29.0	21.3
Fc1ccccc1Cc1ccccc1 + chlorine (ClCl) -> Fc1ccccc1C(Cl)c1ccccc1 + hydrogen chloride (Cl)	-27.6	-26.8	19.6
Fc1ccccc1Cc1ccccc1 + nitric acid (O[N+](=O)[O-]) -> O=[N+]([O-])c1cccc(Cc2ccccc2F)c1 + water (O)	-31.1	-29.3	21.5
Fc1ccccc1Cc1ccccc1 + chlorine (ClCl) -> Fc1ccccc1Cc1ccc(Cl)cc1 + hydrogen chloride (Cl)	-29.5	-28.8	21.1
CCC(=N)CCl + water (O) -> CCC(=N)CO + hydrogen chloride (Cl)	1.8	2.8	-2.0
CCC(=N)CCl + methane (C) -> CCC(C)=N + chloromethane (CCl)	2.1	0.8	-0.6
CCC(=N)CCl + chlorine (ClCl) -> CC(Cl)C(=N)CCl + hydrogen chloride (Cl)	-29.8	-28.9	21.2
CCC(=N)CCl + chlorine (ClCl) -> N=C(CCl)CCCl + hydrogen chloride (Cl)	-29.3	-28.8	21.1